## Computed torsional energies of CC(=C=O)C(F)(F)F (isolated molecules, the rest relaxed at each angle, atoms numbered as in the SMILES, hydrogens last, from a machine-learned potential, ±0.004 eV)

| C1-C2-C5-F6 angle (degrees) | relative energy (eV) |
| --- | --- |
| 0 | 0.109 |
| 60 | 0.000 |
| 120 | 0.109 |
| 180 | 0.000 |
| 240 | 0.109 |
| 300 | 0.000 |